# Computed deprotonation enthalpies (isolated molecules, 298.15 K, machine-learned potential, ±0.4 kcal/mol)

## OCC(CO)CO

ion formed	atom	deprotonation enthalpy (kcal/mol)
[O-]CC(CO)CO	O	354.7

## C#CCC(Cl)CO

ion formed	atom	deprotonation enthalpy (kcal/mol)
C#CCC(Cl)C[O-]	O	362.1
[C-]#CCC(Cl)CO	C	364.2

## C=C(C)C(Cl)CO

ion formed	atom	deprotonation enthalpy (kcal/mol)
C=C(C)C(Cl)C[O-]	O	365.2

## C=CCC(Cl)CO

ion formed	atom	deprotonation enthalpy (kcal/mol)
C=CCC(Cl)C[O-]	O	364.3

## CC(=O)NC(Cl)CO

ion formed	atom	deprotonation enthalpy (kcal/mol)
CC(=O)[N-]C(Cl)CO	N	342.8
[CH2-]C(=O)NC(Cl)CO	C	367.6

## CC(C)C(Cl)CO

ion formed	atom	deprotonation enthalpy (kcal/mol)
CC(C)C(Cl)C[O-]	O	365.6